Geometry (computed, isolated molecules, Å, at the energy minimum)

COC[C@@](N)(C#N)c1ccco1, C8H10N2O2:

Rotational constants (GHz): 1.592, 0.614, 0.568

22
COC[C@@](N)(C#N)c1ccco1 C8H10N2O2
C -3.0031 -1.7242 0.3887
H 2.8177 -0.2869 0.7740
O -1.8362 -1.4625 -0.3620
H 1.4443 3.8165 0.7234
H -2.7513 -2.0796 1.3915
C 2.2761 0.6289 0.6255
H 1.6144 -1.4354 -1.4831
C 1.6250 2.7611 0.6432
N 0.8894 -1.5114 -0.7818
C 0.1783 -0.2506 -0.6542
C -0.2890 0.2735 -1.9652
C -1.0370 -0.4814 0.2446
H -1.5864 0.4571 0.3692
H -3.5579 -2.4935 -0.1385
C 1.0883 0.7531 -0.0147
O 0.6701 2.0462 -0.0127
H 0.2326 -2.2197 -1.0846
H 3.5083 2.2511 1.5940
N -0.6225 0.6527 -3.0057
C 2.6280 1.9507 1.0552
H -0.6683 -0.8191 1.2189
H -3.6207 -0.8265 0.4742

NN[C@@H]1CC[C@@H]2CCC[C@H](CO)[C@H]2CSC1, C12H24N2OS:

Rotational constants (GHz): 0.792, 0.298, 0.245

40
NN[C@@H]1CC[C@@H]2CCC[C@H](CO)[C@H]2CSC1 C12H24N2OS
O -1.0043 -2.4575 3.1252
C -0.5644 0.4474 1.6129
H 0.5041 -1.0934 3.5467
H -1.1474 -2.6812 4.0456
H -1.7662 1.9813 -0.3885
H 2.0882 -2.4905 -0.7522
H -0.8012 0.2219 2.6502
H 1.0382 -2.7641 3.3528
H -0.4417 4.3757 -1.3711
H -0.6839 0.1269 -2.5052
H -1.5457 2.1751 -2.0980
N 0.3226 3.7817 -1.6785
H -1.3781 -1.3549 0.8471
H -0.2600 -3.6279 0.8309
C 0.6179 -1.7870 1.4981
H 0.7879 4.3093 -3.5282
H -0.6991 3.6401 -3.4356
C 1.0824 -2.9175 -0.6949
H -0.8907 -2.4442 -1.3970
C -0.9838 0.2429 -1.4603
H -1.9875 -0.1887 -1.3871
C 0.4865 2.8368 0.5027
H 1.3390 3.5130 0.5660
C -1.0792 1.7543 -1.2048
C -0.4042 -0.8514 0.8221
H 1.5987 -1.2989 1.4393
H 1.1116 -3.8731 -1.2211
C 0.0992 -1.9747 -1.3686
H -0.3824 3.3630 0.9073
C 0.3405 -2.0108 2.9748
C -0.0191 -0.6285 -0.6475
H 1.4390 -3.7622 1.2599
H -1.3903 1.0423 1.2365
C 0.7065 -3.1218 0.7630
N 0.2521 3.5733 -3.0916
C 0.2463 2.5008 -0.9673
H 0.9714 -0.1599 -0.6556
H 1.0800 1.9102 -1.3473
S 0.9228 1.4920 1.6248
H 0.3941 -1.7998 -2.4055

COc1cc(N)cc(P(C)C)c1, C9H14NOP:

Rotational constants (GHz): 0.953, 0.615, 0.415

26
COc1cc(N)cc(P(C)C)c1 C9H14NOP
H 3.0709 -1.0225 -0.3879
H 3.3539 -2.7765 -0.3551
H 0.7658 3.2258 -0.0579
C -0.6720 0.5502 0.1052
N -2.0565 -0.9011 3.2064
O 1.7145 -2.2030 0.6469
C -1.0172 1.1387 -2.6359
H 0.0681 -2.3713 2.5271
H -2.3483 0.9865 1.3637
H 0.4735 3.6556 -1.7453
C -1.2514 -0.7264 2.0805
C 0.4312 -0.2856 -0.1190
H -1.1458 1.8947 -3.4106
H -0.0740 0.6185 -2.8062
H -2.0596 -1.8378 3.5738
H 2.0776 -2.1059 -1.3940
C 0.6770 -1.3302 0.7633
H 1.3520 2.1653 -1.3525
H -2.9910 -0.5429 3.1043
C 2.5967 -2.0042 -0.4394
H 1.0761 -0.1144 -0.9670
P -1.0834 1.9594 -0.9913
C -1.5026 0.3314 1.1941
H -1.8350 0.4244 -2.7173
C 0.5392 2.8237 -1.0440
C -0.1597 -1.5522 1.8582

CC(C)[C@@H]1C=C1[SiH3], C6H12Si:

Rotational constants (GHz): 4.073, 1.159, 0.956

19
CC(C)[C@@H]1C=C1[SiH3] C6H12Si
C -0.4344 -1.5786 0.9057
C -1.6489 0.4556 1.7364
H -1.0386 0.4981 2.6405
H 1.0673 0.7659 1.1229
H 1.1368 -1.4129 -2.7200
Si 1.8641 -0.1656 -2.4176
H 0.2121 -1.5984 1.7853
H -2.5325 -0.1431 1.9580
C -0.8485 -0.1464 0.5869
C 0.9588 0.7598 -1.1233
H 3.2098 -0.5117 -1.9232
H 0.1152 -2.0232 0.0756
H -1.4719 -0.1525 -0.3120
H 0.0011 2.8216 -0.8907
C 0.3695 0.7005 0.2872
H 1.9804 0.6453 -3.6432
H -1.3022 -2.2043 1.1151
H -1.9722 1.4698 1.5025
C 0.3340 1.8201 -0.6860